Calculated reaction enthalpies from bond strengths (isolated molecules, 298.15 K, bond dissociation enthalpies in kcal/mol, ±0.4 kcal/mol):

CC=NCCC + hydrogen sulfide, S → CC=NS + propane, CCC; broken N-C in CC=NCCC 75.4, S-H in hydrogen sulfide, S 90.9; formed N-S in CC=NS 56.5, C-H in propane, CCC 101.4; ΔH 166.3 - 157.9 = 8.4 kcal/mol